Reaction energies, calculated (gas phase, 298.15 K, ±3 kJ/mol):

| reaction | type | heat of reaction (kJ/mol) | Gibbs energy of reaction (kJ/mol) |
| --- | --- | --- | --- |
| C#Cc1cc(O)[nH]n1 + [H][H] → C=Cc1cc(O)[nH]n1 | hydrogenation of the C#C bond to C=C | -182.6 | -145.7 |
| C#Cc1cc(O)[nH]n1 + O[N+](=O)[O-] → C#Cc1n[nH]c(O)c1[N+](=O)[O-] + O | nitration of the aromatic ring with nitric acid | -134.4 | -125.5 |